# Conformers (calculated, isolated molecules, atoms numbered as in the SMILES, hydrogens last, from a machine-learned potential, ±0.4 kJ/mol)

## C1OO[C@@H]([C@@H]2CO2)O1

| conformer | shape | relative energy (kJ/mol) |
| --- | --- | --- |
| 1 | O3-C4-C5-C6 7° | 0.0 |
| 2 | O3-C4-C5-C6 141° | 2.1 |
| 3 | O3-C4-C5-C6 -85° | 2.1 |
| 4 | O3-C4-C5-C6 154° | 4.2 |

## C1OO[C@@H]([C@H]2CO2)O1

| conformer | shape | relative energy (kJ/mol) |
| --- | --- | --- |
| 1 | O3-C4-C5-C6 -155° | 0.0 |
| 2 | O3-C4-C5-C6 -13° | 4.1 |
| 3 | O3-C4-C5-C6 100° | 5.3 |